A relaxed molecule, calculated positions (Å). Atoms in the order of the SMILES, hydrogens last

CC(=O)C[C@H]1C=C[C@H](C(F)(F)F)C=C1

atom x y z
C1 -2.301 3.298 -0.739
C2 -0.959 2.645 -0.538
O3 0.040 3.044 -1.096
C4 -0.929 1.464 0.410
C5 0.384 0.673 0.382
C6 0.417 -0.295 1.524
C7 0.518 -1.616 1.389
C8 0.628 -2.296 0.057
C9 1.841 -3.209 0.025
F10 1.910 -3.882 -1.132
F11 2.988 -2.544 0.167
F12 1.786 -4.122 1.005
C13 0.671 -1.329 -1.090
C14 0.570 -0.009 -0.939
H15 -2.756 3.537 0.222
H16 -2.968 2.600 -1.246
H17 -2.192 4.198 -1.336
H18 -1.107 1.862 1.414
H19 -1.775 0.807 0.193
H20 1.190 1.402 0.506
H21 0.331 0.124 2.520
H22 0.519 -2.250 2.265
H23 -0.217 -2.981 -0.074
H24 0.795 -1.751 -2.078
H25 0.617 0.630 -1.810

Angles: C1–C2–O3 122°, C1–C2–C4 116°, O3–C2–C4 122°, C2–C4–C5 114°, C4–C5–C6 110°, C4–C5–C14 111°, C6–C5–C14 112°, C5–C6–C7 124°, C6–C7–C8 123°, C7–C8–C9 110°, C7–C8–C13 113°, C9–C8–C13 110°, C8–C9–F10 111°, C8–C9–F11 113°, C8–C9–F12 111°, F10–C9–F11 107°, F10–C9–F12 107°, F11–C9–F12 107°, C8–C13–C14 123°, C5–C14–C13 124°

C8 [C@H]: H23, C9, C13 anticlockwise seen from C7